Proton affinities, calculated (isolated molecules, 298.15 K, from a machine-learned potential, ±0.5 kcal/mol)

CSC(N)C(=O)OCS

| ion formed | atom | proton affinity (kcal/mol) |
| --- | --- | --- |
| CSC([NH3+])C(=O)OCS | N | 215.7 |
| CSC(N)C(=[OH+])OCS | O | 206.3 |
| C[SH+]C(N)C(=O)OCS | S | 203.1 |
| CSC(N)C(=O)OC[SH2+] | S | 186.1 |

COP(=O)(O)OCCl

| ion formed | atom | proton affinity (kcal/mol) |
| --- | --- | --- |
| COP(O)(=[OH+])OCCl | O | 204.7 |
| C[OH+]P(=O)(O)OCCl | O | 179.2 |
| COP(=O)(O)[OH+]CCl | O | 173.7 |
| COP(=O)([OH2+])OCCl | O | 173.4 |

CN(C)CC=NCC(=O)O

| ion formed | atom | proton affinity (kcal/mol) |
| --- | --- | --- |
| C[NH+](C)CC=NCC(=O)O | N | 234.9 |
| CN(C)CC=[NH+]CC(=O)O | N | 228.4 |

CCCC(O)CC=O

| ion formed | atom | proton affinity (kcal/mol) |
| --- | --- | --- |
| CCCC(O)CC=[OH+] | O | 202.4 |
| CCCC([OH2+])CC=O | O | 201.9 |

CC(C)COC(=O)NCCN

| ion formed | atom | proton affinity (kcal/mol) |
| --- | --- | --- |
| CC(C)COC(=O)NCC[NH3+] | N | 232.3 |

NC1CCCCC1O

| ion formed | atom | proton affinity (kcal/mol) |
| --- | --- | --- |
| [NH3+]C1CCCCC1O | N | 225.2 |